## Isomers of C9H14O3S, computed (isolated molecules, 298.15 K, ±0.01 eV)

| isomer | relative enthalpy (eV) |
| --- | --- |
| C=C[C@H](CCO)S/C=C\OC(C)=O | 0.000 |
| C=C[C@H](CCO)S/C=C/OC(C)=O | 0.078 |